Computed bond dissociation enthalpy by substituent (isolated molecules, 298.15 K, ±0.5 kcal/mol):

substituent,molecule,product,bond dissociation enthalpy (kcal/mol)
cyclobutyl,COCC=C=CC1CCC1,[CH2]OC + [CH]=C=CC1CCC1,75.4
H,C=C=CCOC,[CH]=C=C + [CH2]OC,76.0
oxiranyl,COCC=C=CC1CO1,[CH2]OC + [CH]=C=CC1CO1,74.9
amino,COCC=C=CN,[CH2]OC + [CH]=C=CN,70.9
methyl,CC=C=CCOC,[CH]=C=CC + [CH2]OC,75.4
4-(trifluoromethyl)phenyl,COCC=C=Cc1ccc(C(F)(F)F)cc1,[CH2]OC + [CH]=C=Cc1ccc(C(F)(F)F)cc1,70.2
phenoxy,COCC=C=COc1ccccc1,[CH2]OC + [CH]=C=COc1ccccc1,74.7
fluoro,COCC=C=CF,[CH2]OC + [CH]=C=CF,74.9